# Isomers (calculated, isolated molecules, 298.15 K)

## C3H6BrNS (±0.16 kcal/mol)

isomer: relative enthalpy (kcal/mol)
- CS[C@H]1N[C@H]1Br: 1.9
- CS[C@H]1N[C@@H]1Br: 0.0

## C10H22N2 (±0.5 kcal/mol)

- CN[C@H]1CCCCN1C(C)(C)C: 16.3
- CC(C)[C@H]1CC[C@H](N)[C@@H](CN)C1: 0.0
- CN(C)/C=C/N(C)CC(C)(C)C: 35.8

## C19H27NO3 (±0.3 kcal/mol)

- CO[C@H]1CCOC[C@H]2C[C@H](NC(=O)c3ccccc3)CCC[C@@H]21: 2.3
- CO[C@H]1CCOC[C@H]2C[C@@H](NC(=O)c3ccccc3)CCC[C@H]21: 1.2
- CO[C@H]1CCOC[C@H]2C[C@H](NC(=O)c3ccccc3)CCC[C@H]21: 3.1
- CO[C@H]1CCOC[C@H]2C[C@@H](NC(=O)c3ccccc3)CCC[C@@H]21: 0.0

## C7H10N2O2 (±0.5 kcal/mol)

- COCc1nccc(OC)n1: 14.6
- COCc1ccnc(CO)n1: 11.6
- CC(C)c1ccc([N+](=O)[O-])[nH]1: 55.0
- COCc1ccnc(OC)n1: 13.2
- COCc1nccc(CO)n1: 14.3
- COc1ccc(NC(C)=O)[nH]1: 0.0